Heats of reaction, computed (isolated molecules, 298.15 K, from a machine-learned potential, ±3 kJ/mol)

reaction	type	reaction enthalpy (kJ/mol)	Gibbs energy of reaction (kJ/mol)
O=CC1=CCCC1 + NO (hydroxylamine) ⇌ ON=CC1=CCCC1 + O (water)	oxime formation	-57.8	-51.5
O=CC1CCC=C1CF + NO (hydroxylamine) ⇌ ON=CC1CCC=C1CF + O (water)	oxime formation	-53.5	-46.2
O=[N+]([O-])C1=CCCC1 + ClCl (chlorine) ⇌ O=[N+]([O-])C1=CC(Cl)CC1 + Cl (hydrogen chloride)	chlorination of a saturated carbon	-122.4	-120.2